A distorted molecule, calculated positions (Å) and forces (eV/Å, ±0.009). Atoms in the order of the SMILES, hydrogens last

## CC(=O)CCOCN(C)C

Energy above the relaxed shape: 0.53 eV

25
positions, forces
C 1.94 0.77 1.36 0.02 -0.02 0.00
C 0.98 -0.38 1.37 0.11 0.21 -0.15
O 0.10 -0.48 2.21 0.01 -0.08 -0.04
C 1.23 -1.48 0.36 1.38 1.22 -2.78
C -0.01 -2.29 0.00 0.10 0.10 -0.24
O -0.84 -1.67 -0.97 -0.02 -0.06 0.02
C -1.51 -0.53 -0.51 -0.02 0.01 0.00
N -0.66 0.65 -0.55 -0.02 0.03 -0.01
C -1.28 1.74 0.19 -0.01 -0.04 0.01
C -0.38 1.04 -1.92 0.00 0.00 0.01
H 1.93 1.24 0.37 0.00 0.00 0.00
H 2.95 0.41 1.54 -0.02 0.00 -0.01
H 1.66 1.50 2.12 -0.01 0.02 0.03
H 1.78 -0.99 -0.71 -1.66 -1.51 3.25
H 1.95 -2.16 0.83 0.09 0.06 -0.14
H 0.28 -3.23 -0.45 0.00 0.02 0.01
H -0.59 -2.49 0.91 0.03 0.03 0.03
H -2.38 -0.41 -1.17 0.01 0.00 0.00
H -1.85 -0.66 0.52 -0.01 0.00 0.00
H -1.41 1.44 1.23 0.00 0.01 0.00
H -0.63 2.61 0.15 0.01 0.02 0.00
H -2.26 2.02 -0.22 0.00 0.00 0.00
H 0.04 0.19 -2.46 0.01 0.00 0.00
H -1.28 1.37 -2.45 0.00 -0.01 0.01
H 0.34 1.86 -1.93 0.00 -0.01 0.00